Conformers, computed (gas phase, atoms numbered as in the SMILES, hydrogens last, ±0.1 kcal/mol):

**Cc1ccc(COC(=S)C[SiH3])cc1**

conformer: shape, energy above the lowest (kcal/mol)
- 1: C4-C5-C6-O7 -57°; C5-C6-O7-C8 -80°; C6-O7-C8-S9 -6°; O7-C8-C10-Si11 -85°, 0.00
- 2: C4-C5-C6-O7 -68°; C5-C6-O7-C8 -86°; C6-O7-C8-S9 -8°; O7-C8-C10-Si11 -92°, 0.07
- 3: C4-C5-C6-O7 90°; C5-C6-O7-C8 179°; C6-O7-C8-S9 1°; O7-C8-C10-Si11 89°, 0.10
- 4: C4-C5-C6-O7 100°; C5-C6-O7-C8 178°; C6-O7-C8-S9 0°; O7-C8-C10-Si11 -92°, 0.14
- 5: C4-C5-C6-O7 -78°; C5-C6-O7-C8 -177°; C6-O7-C8-S9 0°; O7-C8-C10-Si11 -88°, 0.20

**Cc1ccc(COC(=S)Cc2ccccc2)cc1**

- 1: C4-C5-C6-O7 41°; C5-C6-O7-C8 75°; C6-O7-C8-S9 10°; O7-C8-C10-C11 71°; C8-C10-C11-C12 -102°, 0.00
- 2: C4-C5-C6-O7 -112°; C5-C6-O7-C8 -172°; C6-O7-C8-S9 -4°; O7-C8-C10-C11 -74°; C8-C10-C11-C12 -90°, 0.60
- 3: C4-C5-C6-O7 -104°; C5-C6-O7-C8 -175°; C6-O7-C8-S9 -4°; O7-C8-C10-C11 -74°; C8-C10-C11-C12 -88°, 0.62
- 4: C4-C5-C6-O7 -97°; C5-C6-O7-C8 -175°; C6-O7-C8-S9 -3°; O7-C8-C10-C11 -76°; C8-C10-C11-C12 -87°, 0.68
- 5: C4-C5-C6-O7 -132°; C5-C6-O7-C8 -162°; C6-O7-C8-S9 -6°; O7-C8-C10-C11 -63°; C8-C10-C11-C12 97°, 0.77

**Cc1ccc(COC(=S)Cc2ccco2)cc1**

- 1: C4-C5-C6-O7 -38°; C5-C6-O7-C8 -74°; C6-O7-C8-S9 -10°; O7-C8-C10-C11 -69°; C8-C10-C11-C12 -85°, 0.00
- 2: C4-C5-C6-O7 -41°; C5-C6-O7-C8 -74°; C6-O7-C8-S9 -10°; O7-C8-C10-C11 -67°; C8-C10-C11-C12 -85°, 0.01
- 3: C4-C5-C6-O7 109°; C5-C6-O7-C8 -86°; C6-O7-C8-S9 -9°; O7-C8-C10-C11 -78°; C8-C10-C11-C12 -3°, 0.42
- 4: C4-C5-C6-O7 -142°; C5-C6-O7-C8 -176°; C6-O7-C8-S9 -3°; O7-C8-C10-C11 -70°; C8-C10-C11-C12 -95°, 0.68
- 5: C4-C5-C6-O7 -127°; C5-C6-O7-C8 -178°; C6-O7-C8-S9 -3°; O7-C8-C10-C11 -81°; C8-C10-C11-C12 -106°, 0.69